Calculated conformers (gas phase, atoms numbered as in the SMILES, hydrogens last, ±0.4 kJ/mol)

ONc1snnc1Cn1cncc1/N=N/[C@H]1CCC[C@H]2CCC[C@@H]21

{"conformer": "1", "shape": "H25-O1-N2-C3 -124°; O1-N2-C3-S4 31°; N6-C7-C8-N9 116°; C7-C8-N9-C10 -74°; C12-C13-N14-N15 160°; N15 on C16 equatorial; C21 on C20 equatorial; C23 on C24 equatorial; hydrogen bond N2-H···N15 2.01 Å", "energy_above_the_lowest_kj_per_mol": 0.00}
{"conformer": "2", "shape": "H25-O1-N2-C3 -125°; O1-N2-C3-S4 17°; N6-C7-C8-N9 -153°; C7-C8-N9-C10 -110°; C12-C13-N14-N15 -176°; N15 on C16 equatorial; C21 on C20 equatorial; C23 on C24 equatorial", "energy_above_the_lowest_kj_per_mol": 0.07}
{"conformer": "3", "shape": "H25-O1-N2-C3 126°; O1-N2-C3-S4 -27°; N6-C7-C8-N9 -148°; C7-C8-N9-C10 -122°; C12-C13-N14-N15 -6°; N15 on C16 equatorial; C21 on C20 equatorial; C23 on C24 equatorial", "energy_above_the_lowest_kj_per_mol": 12.07}
{"conformer": "4", "shape": "H25-O1-N2-C3 -124°; O1-N2-C3-S4 17°; N6-C7-C8-N9 -132°; C7-C8-N9-C10 64°; C12-C13-N14-N15 1°; N15 on C16 equatorial; C21 on C20 equatorial; C23 on C24 equatorial", "energy_above_the_lowest_kj_per_mol": 13.74}

C=CN1C[C@]2(N(C)CN(C)CCl)CCO[C@H]12

{"conformer": "1", "shape": "C1-C2-N3-C4 21°; C4-C5-N6-C7 -71°; C5-N6-C8-N9 -158°; N6-C8-N9-C10 68°; C8-N9-C11-Cl12 -66°", "energy_above_the_lowest_kj_per_mol": 0.00}
{"conformer": "2", "shape": "C1-C2-N3-C4 -150°; C4-C5-N6-C7 -71°; C5-N6-C8-N9 -155°; N6-C8-N9-C10 -169°; C8-N9-C11-Cl12 66°", "energy_above_the_lowest_kj_per_mol": 1.13}
{"conformer": "3", "shape": "C1-C2-N3-C4 22°; C4-C5-N6-C7 157°; C5-N6-C8-N9 67°; N6-C8-N9-C10 71°; C8-N9-C11-Cl12 -65°", "energy_above_the_lowest_kj_per_mol": 2.22}
{"conformer": "4", "shape": "C1-C2-N3-C4 -21°; C4-C5-N6-C7 -177°; C5-N6-C8-N9 -154°; N6-C8-N9-C10 -168°; C8-N9-C11-Cl12 67°", "energy_above_the_lowest_kj_per_mol": 4.58}
{"conformer": "5", "shape": "C1-C2-N3-C4 153°; C4-C5-N6-C7 161°; C5-N6-C8-N9 156°; N6-C8-N9-C10 167°; C8-N9-C11-Cl12 -67°", "energy_above_the_lowest_kj_per_mol": 5.67}

C[S@](=O)C/C=C/C(F)F

{"conformer": "1", "shape": "C1-S2-C4-C5 57°; S2-C4-C5-C6 79°; C5-C6-C7-F8 -5°", "energy_above_the_lowest_kj_per_mol": 0.00}
{"conformer": "2", "shape": "C1-S2-C4-C5 60°; S2-C4-C5-C6 -124°; C5-C6-C7-F8 -127°", "energy_above_the_lowest_kj_per_mol": 1.21}
{"conformer": "3", "shape": "C1-S2-C4-C5 176°; S2-C4-C5-C6 -93°; C5-C6-C7-F8 126°", "energy_above_the_lowest_kj_per_mol": 1.56}
{"conformer": "4", "shape": "C1-S2-C4-C5 54°; S2-C4-C5-C6 75°; C5-C6-C7-F8 -122°", "energy_above_the_lowest_kj_per_mol": 2.16}
{"conformer": "5", "shape": "C1-S2-C4-C5 176°; S2-C4-C5-C6 116°; C5-C6-C7-F8 -127°", "energy_above_the_lowest_kj_per_mol": 3.50}

C1CC[C@H]2[C@H](C1)CC[C@H]1NCC[C@H]21

{"conformer": "1", "shape": "C13 on C4 equatorial; C7 on C5 equatorial; C3 on C4 equatorial; C6 on C5 equatorial; N10 on C9 equatorial; C12 on C13 equatorial", "energy_above_the_lowest_kj_per_mol": 0.00}
{"conformer": "2", "shape": "C13 on C4 equatorial; C7 on C5 equatorial; C3 on C4 equatorial; C6 on C5 equatorial; N10 on C9 equatorial; C12 on C13 equatorial", "energy_above_the_lowest_kj_per_mol": 0.33}
{"conformer": "3", "shape": "differs in other angles", "energy_above_the_lowest_kj_per_mol": 25.96}
{"conformer": "4", "shape": "differs in other angles", "energy_above_the_lowest_kj_per_mol": 26.44}

C1CC[C@H]2[C@H](C1)CC[C@H]1NCC[C@@H]21

{"conformer": "1", "shape": "C13 on C4 equatorial; C7 on C5 equatorial; C3 on C4 equatorial; C6 on C5 equatorial; N10 on C9 equatorial; C12 on C13 axial", "energy_above_the_lowest_kj_per_mol": 0.00}
{"conformer": "2", "shape": "differs in other angles", "energy_above_the_lowest_kj_per_mol": 21.85}

C1CC[C@H]2[C@H](C1)CC[C@@H]1NCC[C@H]21

{"conformer": "1", "shape": "differs in other angles", "energy_above_the_lowest_kj_per_mol": 0.00}
{"conformer": "2", "shape": "differs in other angles", "energy_above_the_lowest_kj_per_mol": 2.20}
{"conformer": "3", "shape": "differs in other angles", "energy_above_the_lowest_kj_per_mol": 15.69}
{"conformer": "4", "shape": "differs in other angles", "energy_above_the_lowest_kj_per_mol": 24.46}
{"conformer": "5", "shape": "differs in other angles", "energy_above_the_lowest_kj_per_mol": 26.29}